Geometry and vibrations of CS(=O)(=O)[C@@H]1[C@H]2CCCS[C@@H]2C[C@@]2(C(N)=O)CC[C@@]12N, C13H22N2O3S2 (computed, isolated molecules, Å, at the energy minimum):

Vibrational wavenumbers, cm⁻¹: 40, 69, 76, 92, 115, 141, 157, 178, 184, 209, 214, 248, 255, 268, 270, 286, 302, 315, 322, 342, 362, 369, 384, 407, 422, 446, 471, 486, 498, 528, 550, 557, 619, 652, 669, 697, 706, 744, 777, 787, 792, 821, 859, 869, 883, 900, 908, 927, 953, 961, 971, 973, 988, 992, 1038, 1051, 1063, 1091, 1098, 1113, 1128, 1140, 1158, 1168, 1178, 1203, 1214, 1218, 1230, 1247, 1255, 1258, 1262, 1274, 1287, 1304, 1320, 1325, 1335, 1347, 1355, 1363, 1378, 1387, 1390, 1400, 1403, 1459, 1464, 1471, 1481, 1484, 1492, 1496, 1501, 1648, 1658, 1754, 3012, 3024, 3028, 3033, 3035, 3036, 3057, 3063, 3067, 3070, 3076, 3077, 3088, 3109, 3125, 3158, 3164, 3185, 3503, 3536, 3588, 3698
Zero-point energy: 930.9 kJ/mol
Entropy at 298.15 K (vibrations below 60 cm^-1 counted as 60): 582.9 J/(mol K)
Rotational constants (GHz): 0.385, 0.290, 0.211

42
C13H22N2O3S2
H 0.7373 1.4020 -1.2870
H 1.5006 -0.7337 0.5342
H 3.1916 -0.8534 -0.6875
S 1.2155 -0.7299 -2.0305
H 3.2188 0.1829 2.1560
H 3.4160 -1.2461 -2.4131
O 0.8230 -2.0648 -1.6434
H -2.9930 0.8474 1.3168
C -2.7903 -1.6475 -0.7664
C -1.1438 0.4043 -1.0935
H 0.9703 1.6359 3.6258
S 0.5385 -0.6589 3.1038
H 2.5827 1.5403 0.1951
H -0.6989 0.8737 1.8017
H -2.5859 -3.3614 -1.8199
C 1.6009 0.7658 3.4303
H -1.8650 -1.3802 1.8251
H -2.2005 2.3484 -1.1487
H -1.4726 -0.5982 -2.8571
H -1.0754 -2.5596 -1.5083
C -1.1723 -1.0826 1.0354
H -1.1547 2.1597 0.2721
H 2.1406 0.5330 4.3467
C -1.8067 1.6372 -0.4261
H 1.2427 2.2480 1.0728
N -2.0829 -2.5655 -1.4717
C -1.9807 -0.5221 -0.1345
C 2.5618 1.0463 2.2851
C 0.9252 0.1964 0.5276
C -0.1825 -0.0559 1.5555
N -1.6560 0.3067 -2.4437
H 3.2471 0.4563 -1.9199
O -3.9952 -1.7230 -0.6139
C -2.8335 0.7057 0.2489
H -0.6182 -1.9727 0.7264
H -3.7933 0.6856 -0.2566
C 1.8423 1.3367 0.9718
C 2.9479 -0.5657 -1.7047
O 1.0264 -0.3141 -3.3910
C 0.4017 0.4259 -0.9200
H -1.2211 0.9981 -3.0414
H 3.1917 1.8992 2.5476